Geometry and vibrations (calculated, isolated molecules, Å, at the energy minimum)

**CC(C)(C)C(=O)/C=C/[C@@H](O)C(C)(C)C, C12H22O2**

36
CC(C)(C)C(=O)/C=C/[C@@H](O)C(C)(C)C C12H22O2
H -2.48 4.29 0.44
C -0.49 0.11 1.08
H 0.59 -1.96 -2.58
C 0.48 -1.95 0.16
H -2.04 2.79 -1.52
O -0.40 -2.65 0.63
O 0.67 2.24 1.15
H 0.39 -4.21 -1.39
C 1.55 -1.82 -2.09
H 2.14 -4.43 -1.55
H -3.24 1.59 1.84
H -0.86 1.69 2.43
C -1.64 2.30 0.54
C 0.51 -0.48 0.42
H 3.73 -2.71 -0.67
H 1.33 1.84 1.72
H -1.30 -0.51 1.43
H 3.15 -1.23 0.09
C 1.35 -4.02 -0.92
C -1.29 2.25 -0.95
H 2.32 -2.24 -2.73
C 1.58 -2.52 -0.73
H 1.36 -4.54 0.04
H -0.32 2.71 -1.13
C -3.00 1.64 0.77
H -3.78 2.22 0.28
C -1.71 3.76 1.00
H -3.03 0.63 0.37
C -0.57 1.58 1.37
H -1.96 3.82 2.06
H 1.74 -0.75 -2.00
H 2.97 -2.78 0.93
H -1.26 1.22 -1.31
H 1.33 0.11 0.04
H -0.76 4.26 0.84
C 2.94 -2.29 -0.05

Harmonic vibrations (cm^-1): 20, 40, 52, 75, 108, 125, 191, 214, 227, 230, 251, 254, 261, 270, 286, 291, 297, 308, 334, 351, 357, 372, 379, 390, 453, 502, 517, 581, 671, 711, 777, 822, 869, 901, 917, 952, 955, 957, 961, 965, 967, 973, 1021, 1035, 1042, 1046, 1054, 1103, 1151, 1192, 1243, 1253, 1260, 1272, 1276, 1313, 1318, 1345, 1372, 1398, 1400, 1402, 1404, 1406, 1431, 1432, 1484, 1484, 1489, 1492, 1494, 1497, 1506, 1508, 1512, 1515, 1525, 1529, 1678, 1743, 2973, 3027, 3030, 3032, 3033, 3037, 3042, 3098, 3103, 3108, 3108, 3109, 3114, 3115, 3118, 3119, 3125, 3130, 3134, 3169, 3197, 3836
Zero-point energy: 200.9 kcal/mol
Entropy at 298.15 K (vibrations below 60 cm^-1 counted as 60): 546.7 J/(mol K)
Rotational constants (GHz): 1.388, 0.308, 0.297

**CC(C)(C)C(=O)/C=C\[C@@H](O)C(C)(C)C, C12H22O2**

36
CC(C)(C)C(=O)/C=C\[C@@H](O)C(C)(C)C C12H22O2
C -1.43 2.64 0.28
H 1.67 -3.09 -2.18
H -0.96 3.83 2.02
O -0.41 -1.75 -1.63
H 2.63 -3.14 1.46
C -1.13 3.76 -0.73
H -1.46 4.71 -0.32
C 0.31 -1.44 -0.44
C 1.03 -0.12 -0.60
H 2.88 -2.04 -1.44
C 1.24 -2.61 -0.11
H -0.07 3.84 -0.95
C -1.00 1.31 -0.33
H 2.83 -3.75 -1.02
H -1.67 3.59 -1.66
C 0.38 -3.85 0.12
C -2.92 2.61 0.58
H 1.02 -4.70 0.39
H -0.40 -1.34 0.40
H 2.67 -1.43 1.05
C -0.64 2.89 1.57
C 2.01 -2.29 1.17
H 2.09 -0.15 -0.77
H -3.23 3.56 1.01
H 0.43 2.96 1.39
H -0.18 -4.10 -0.77
H -0.82 2.09 2.30
C 2.21 -2.88 -1.26
H 1.33 -2.08 1.99
H 1.07 1.97 -0.64
H -1.12 -1.10 -1.65
H -0.32 -3.69 0.94
C 0.45 1.09 -0.54
O -1.82 0.46 -0.63
H -3.16 1.82 1.29
H -3.50 2.43 -0.32

Harmonic vibrations (cm^-1): 26, 38, 75, 89, 130, 167, 191, 194, 207, 229, 251, 252, 254, 273, 286, 305, 319, 349, 361, 367, 374, 393, 418, 451, 478, 522, 554, 606, 616, 725, 763, 812, 832, 873, 943, 953, 955, 957, 961, 965, 967, 1005, 1022, 1032, 1041, 1046, 1072, 1109, 1111, 1211, 1236, 1244, 1262, 1264, 1287, 1312, 1329, 1356, 1400, 1401, 1403, 1407, 1415, 1432, 1437, 1453, 1485, 1485, 1489, 1491, 1492, 1496, 1507, 1510, 1512, 1513, 1525, 1529, 1656, 1719, 2994, 3025, 3029, 3033, 3035, 3035, 3043, 3096, 3100, 3101, 3106, 3109, 3112, 3117, 3119, 3120, 3128, 3133, 3134, 3162, 3187, 3734
Zero-point energy: 201.3 kcal/mol
Entropy at 298.15 K (vibrations below 60 cm^-1 counted as 60): 535.7 J/(mol K)
Rotational constants (GHz): 1.457, 0.320, 0.309

**CC(C)(C)C(=O)/C=C/[C@@H](O)C1CC1, C11H18O2**

31
CC(C)(C)C(=O)/C=C/[C@@H](O)C1CC1 C11H18O2
O -0.92 -0.68 -2.10
H -3.27 0.30 -2.84
C -0.16 0.30 -0.09
H 2.97 0.94 0.07
C -1.20 -0.07 -1.08
H 4.35 -0.88 -0.68
H 1.39 -0.52 -1.22
H -4.10 -0.03 0.77
H 2.34 -1.67 1.53
O 1.74 1.03 1.74
H -2.41 2.34 -1.59
C -2.64 0.34 -0.77
H -2.06 2.24 0.14
H -0.43 0.82 0.82
H -3.53 -1.22 -1.99
H -3.73 2.17 -0.43
H 4.70 -1.45 2.34
C -2.70 1.86 -0.65
H -4.58 0.17 -1.66
H -2.45 0.03 1.39
H 4.22 -2.51 0.11
H -3.01 -1.39 0.50
C 2.97 -0.94 1.04
C -3.56 -0.13 -1.89
C 4.10 -1.45 0.20
C 2.25 0.32 0.62
C -3.07 -0.30 0.56
H 4.83 0.17 1.53
C 4.38 -0.81 1.54
C 1.13 0.00 -0.31
H 2.44 1.06 2.39

Harmonic vibrations (cm^-1): 23, 45, 62, 86, 116, 125, 190, 208, 235, 249, 253, 256, 292, 296, 321, 344, 353, 373, 410, 469, 509, 577, 643, 723, 780, 816, 841, 846, 898, 903, 920, 953, 955, 961, 967, 1000, 1019, 1036, 1046, 1052, 1082, 1104, 1140, 1155, 1171, 1202, 1219, 1232, 1243, 1262, 1289, 1310, 1322, 1355, 1400, 1403, 1406, 1431, 1437, 1474, 1484, 1489, 1492, 1506, 1512, 1517, 1525, 1687, 1744, 2959, 3032, 3033, 3041, 3107, 3108, 3118, 3119, 3120, 3131, 3139, 3149, 3169, 3170, 3216, 3230, 3244, 3839
Zero-point energy: 169.6 kcal/mol
Entropy at 298.15 K (vibrations below 60 cm^-1 counted as 60): 509.5 J/(mol K)
Rotational constants (GHz): 1.840, 0.324, 0.301

**CC(C)(C)C(=O)/C=C\[C@@H](O)C1CC1, C11H18O2**

31
CC(C)(C)C(=O)/C=C\[C@@H](O)C1CC1 C11H18O2
H 1.60 -0.60 0.77
C 1.45 -1.50 0.16
H -4.06 1.70 -0.55
C -2.08 1.32 0.21
H -3.84 0.04 0.02
C -2.44 1.82 1.61
H -2.93 1.04 2.19
H -2.08 3.29 -0.66
O 0.88 -2.52 0.96
H -3.12 2.67 1.53
H 2.75 -2.87 -0.93
C -0.59 -0.43 -0.94
H -1.55 2.13 2.15
C 3.98 -1.79 0.55
H 3.81 -1.31 1.51
C -1.40 2.44 -0.58
C 2.78 -1.97 -0.33
C 0.55 -1.15 -1.00
H -1.15 2.12 -1.59
O -0.84 -0.35 1.41
C 3.82 -0.94 -0.68
H 4.47 -1.14 -1.52
H 3.56 0.10 -0.55
H -1.13 -0.23 -1.85
H -0.49 2.77 -0.09
C -3.36 0.87 -0.51
C -1.13 0.13 0.32
H -3.16 0.55 -1.53
H 0.11 -2.10 1.37
H 4.74 -2.56 0.55
H 0.85 -1.52 -1.97

Harmonic vibrations (cm^-1): 25, 39, 85, 87, 120, 169, 189, 195, 222, 251, 265, 290, 303, 322, 356, 366, 390, 438, 478, 486, 528, 602, 618, 728, 771, 805, 825, 837, 864, 901, 952, 955, 959, 961, 967, 1004, 1032, 1045, 1050, 1054, 1075, 1108, 1108, 1134, 1156, 1200, 1224, 1240, 1244, 1263, 1296, 1312, 1331, 1387, 1401, 1407, 1431, 1436, 1474, 1476, 1485, 1489, 1491, 1506, 1512, 1522, 1525, 1657, 1721, 2996, 3033, 3035, 3043, 3109, 3111, 3117, 3120, 3121, 3132, 3143, 3149, 3151, 3163, 3189, 3230, 3244, 3737
Zero-point energy: 170.1 kcal/mol
Entropy at 298.15 K (vibrations below 60 cm^-1 counted as 60): 498.2 J/(mol K)
Rotational constants (GHz): 1.704, 0.369, 0.356

**CC(C)(C)C(=O)/C=C/[C@@H](O)CC(=O)O, C10H16O4**

30
CC(C)(C)C(=O)/C=C/[C@@H](O)CC(=O)O C10H16O4
O -0.19 -3.55 3.64
H 2.05 1.26 -2.26
H -2.26 1.24 -2.49
H -0.51 -3.16 1.63
O 1.34 -2.58 4.95
H 0.55 -0.49 3.75
H -0.99 3.45 -2.39
H 1.24 -3.43 5.39
H -0.20 -0.79 -0.65
H 0.77 3.46 -2.31
C 0.60 -1.35 3.07
H -0.04 2.94 -3.80
H 1.25 0.79 -3.76
C -1.33 0.76 -2.81
H -1.47 -1.32 2.52
C -0.11 1.48 -2.23
H 1.19 -0.28 -2.36
C -0.09 2.92 -2.71
O -0.20 2.47 -0.04
O -0.39 -2.36 1.10
H -1.29 0.79 -3.90
C -0.41 0.01 1.27
C 1.17 0.77 -2.67
C -0.50 -1.28 2.01
C -0.26 0.11 -0.05
C -0.19 1.45 -0.71
H -0.48 0.92 1.85
H -1.37 -0.29 -2.51
C 0.52 -2.60 3.89
H 1.58 -1.32 2.59

Harmonic vibrations (cm^-1): 21, 40, 54, 65, 67, 124, 138, 190, 192, 244, 246, 254, 264, 295, 327, 352, 360, 373, 386, 488, 491, 552, 556, 574, 616, 662, 684, 730, 816, 863, 890, 903, 910, 955, 961, 967, 979, 1016, 1036, 1046, 1074, 1106, 1157, 1182, 1233, 1242, 1244, 1263, 1284, 1303, 1319, 1351, 1378, 1401, 1406, 1418, 1431, 1451, 1457, 1484, 1489, 1492, 1506, 1512, 1525, 1690, 1746, 1798, 2987, 3033, 3034, 3041, 3059, 3108, 3109, 3110, 3117, 3119, 3120, 3131, 3164, 3218, 3764, 3783
Zero-point energy: 158.0 kcal/mol
Entropy at 298.15 K (vibrations below 60 cm^-1 counted as 60): 530.9 J/(mol K)
Rotational constants (GHz): 1.824, 0.239, 0.228

**CC(C)(C)C(=O)/C=C/[C@@H](O)OC(F)(F)F, C9H13F3O3**

28
CC(C)(C)C(=O)/C=C/[C@@H](O)OC(F)(F)F C9H13F3O3
H -1.28 -2.41 -3.57
H -1.35 0.47 1.73
H 0.87 0.36 -2.27
O 0.05 2.57 2.50
H -2.45 -1.35 -2.76
H 2.48 1.69 2.42
O -2.07 -0.96 -0.15
H 0.36 -3.17 -1.05
F -0.31 2.53 4.69
H 1.10 -0.03 -0.02
H -0.77 0.56 -2.91
O 1.88 1.32 1.76
C 0.62 1.25 2.32
H 0.37 -0.53 -3.71
C -0.93 -0.81 -0.54
C -0.46 -1.34 -1.90
C 0.30 3.14 3.68
C 0.07 -0.08 0.29
F 1.62 3.13 3.98
C 0.68 -2.33 -1.67
C -1.62 -2.04 -2.60
C -0.31 0.51 1.42
H 0.64 0.77 3.31
H -1.99 -2.87 -2.01
H 1.01 -2.73 -2.63
C 0.03 -0.16 -2.74
H 1.55 -1.87 -1.20
F -0.10 4.39 3.64

Harmonic vibrations (cm^-1): 18, 36, 45, 62, 93, 113, 122, 182, 189, 239, 244, 254, 262, 293, 321, 351, 361, 371, 379, 399, 453, 490, 533, 578, 616, 636, 664, 690, 742, 818, 854, 899, 910, 955, 961, 967, 985, 1012, 1029, 1036, 1045, 1102, 1166, 1191, 1230, 1243, 1262, 1271, 1294, 1316, 1327, 1357, 1402, 1407, 1411, 1432, 1476, 1484, 1489, 1492, 1506, 1512, 1526, 1700, 1752, 3034, 3035, 3043, 3045, 3111, 3112, 3117, 3119, 3122, 3132, 3193, 3218, 3843
Zero-point energy: 136.8 kcal/mol
Entropy at 298.15 K (vibrations below 60 cm^-1 counted as 60): 537.8 J/(mol K)
Rotational constants (GHz): 1.537, 0.210, 0.202